## Vibrations (computed, gas phase, harmonic)

### C#CC(=C)/C=C/N(C)C, C8H11N

Frequencies (harmonic, cm-1): 58, 105, 116, 179, 187, 226, 241, 275, 321, 357, 373, 479, 532, 614, 624, 635, 652, 711, 811, 831, 880, 890, 970, 1002, 1086, 1122, 1129, 1172, 1238, 1316, 1344, 1366, 1392, 1440, 1450, 1474, 1493, 1498, 1516, 1529, 1628, 1693, 2159, 2980, 2986, 3087, 3089, 3133, 3136, 3157, 3175, 3191, 3258, 3463
Zero-point energy: 105.5 kcal/mol
Entropy at 298.15 K (vibrations below 60 cm^-1 counted as 60): 413.1 J/(mol K)
Rotational constants (GHz): 2.946, 0.887, 0.693

### C#CC(=C)/C=C\N(C)C, C8H11N

Frequencies (harmonic, cm-1): 33, 82, 146, 152, 194, 217, 245, 278, 293, 346, 407, 453, 545, 619, 636, 653, 705, 743, 770, 799, 903, 923, 951, 979, 1079, 1081, 1126, 1176, 1237, 1258, 1285, 1373, 1430, 1448, 1457, 1486, 1499, 1504, 1512, 1526, 1629, 1682, 2158, 2974, 2989, 3090, 3091, 3132, 3140, 3157, 3161, 3190, 3259, 3463
Zero-point energy: 105.3 kcal/mol
Entropy at 298.15 K (vibrations below 60 cm^-1 counted as 60): 413.0 J/(mol K)
Rotational constants (GHz): 4.183, 0.817, 0.760

### C#CC(=C)/C=C/O, C6H6O

Frequencies (harmonic, cm-1): 128, 141, 188, 239, 297, 425, 448, 458, 617, 633, 638, 660, 717, 812, 843, 894, 966, 999, 1138, 1240, 1321, 1349, 1390, 1446, 1632, 1706, 2163, 3154, 3160, 3220, 3261, 3461, 3819
Zero-point energy: 62.3 kcal/mol
Entropy at 298.15 K (vibrations below 60 cm^-1 counted as 60): 351.1 J/(mol K)
Rotational constants (GHz): 4.343, 1.762, 1.254

### C#CC(=C)/C=C\O, C6H6O

Frequencies (harmonic, cm-1): 67, 170, 245, 261, 359, 380, 537, 578, 620, 659, 670, 709, 740, 800, 804, 898, 961, 966, 1085, 1257, 1325, 1406, 1411, 1470, 1620, 1696, 2153, 3162, 3192, 3215, 3263, 3457, 3715
Zero-point energy: 62.7 kcal/mol
Entropy at 298.15 K (vibrations below 60 cm^-1 counted as 60): 347.5 J/(mol K)
Rotational constants (GHz): 3.660, 2.531, 1.496